**Bond strengths (computed, isolated molecules, 298.15 K, machine-learned potential, ±2 kJ/mol)**

CN=C(C)C(C)C:

bond: radicals formed | bond dissociation enthalpy (kJ/mol)
C-N: [CH3] + CC(=[N])C(C)C | 301
C-C: CN=[C]C(C)C + [CH3] | 363
C-C: C[C]=NC + C[CH]C | 352
C-C: C[CH]C(C)=NC + [CH3] | 320
C-H: [CH2]N=C(C)C(C)C + [H] | 372
C-H: [CH2]C(=NC)C(C)C + [H] | 383
C-H: CN=C(C)[C](C)C + [H] | 363
C-H: [CH2]C(C)C(C)=NC + [H] | 426

COC(=O)c1ccc(Cl)cc1:

C-O: [CH3] + [O]C(=O)c1ccc(Cl)cc1 | 369
C-O: C[O] + O=[C]c1ccc(Cl)cc1 | 422
C-C: CO[C]=O + Clc1cc[c]cc1 | 453
C-Cl: COC(=O)c1cc[c]cc1 + [Cl] | 406
C-H: [CH2]OC(=O)c1ccc(Cl)cc1 + [H] | 415
C-H: COC(=O)c1[c]cc(Cl)cc1 + [H] | 477
C-H: COC(=O)c1c[c]c(Cl)cc1 + [H] | 480

COC(=O)C(C)(C)CN(C)C:

C-O: [CH3] + CN(C)CC(C)(C)C([O])=O | 343
C-O: C[O] + CN(C)CC(C)(C)[C]=O | 415
C-C: CO[C]=O + C[C](C)CN(C)C | 372
C-C: COC(=O)[C](C)CN(C)C + [CH3] | 334
C-C: COC(=O)[C](C)C + [CH2]N(C)C | 295
C-N: [CH2]C(C)(C)C(=O)OC + C[N]C | 331
C-N: C[N]CC(C)(C)C(=O)OC + [CH3] | 320
C-H: [CH2]OC(=O)C(C)(C)CN(C)C + [H] | 415
C-H: [CH2]C(C)(CN(C)C)C(=O)OC + [H] | 428
C-H: COC(=O)C(C)(C)[CH]N(C)C + [H] | 389
C-H: [CH2]N(C)CC(C)(C)C(=O)OC + [H] | 386

Cc1nc2ccc([N+](=O)[O-])cc2[nH]1:

C-C: [CH3] + O=[N+]([O-])c1ccc2n[c][nH]c2c1 | 464
C-H: [CH2]c1nc2ccc([N+](=O)[O-])cc2[nH]1 + [H] | 381
C-H: Cc1nc2[c]cc([N+](=O)[O-])cc2[nH]1 + [H] | 482
C-H: Cc1nc2c[c]c([N+](=O)[O-])cc2[nH]1 + [H] | 484
C-H: Cc1nc2ccc([N+](=O)[O-])[c]c2[nH]1 + [H] | 485
N-H: CC1=Nc2ccc([N+](=O)[O-])cc2[N]1 + [H] | 425
C-N: Cc1nc2cc[c]cc2[nH]1 + O=[N+][O-] | 315

CS(=O)(=O)COC(=O)c1cccc(CN)c1:

C-S: [CH3] + NCc1cccc(C(=O)OC[S](=O)=O)c1 | 301
C-S: C[S](=O)=O + [CH2]OC(=O)c1cccc(CN)c1 | 281
C-O: [CH2]S(C)(=O)=O + NCc1cccc(C([O])=O)c1 | 368
C-O: CS(=O)(=O)C[O] + NCc1cccc([C]=O)c1 | 420
C-C: CS(=O)(=O)CO[C]=O + NCc1c[c]ccc1 | 460
C-C: CS(=O)(=O)COC(=O)c1c[c]ccc1 + [CH2]N | 403
C-N: [CH2]c1cccc(C(=O)OCS(C)(=O)=O)c1 + [NH2] | 309
C-H: [CH2]S(=O)(=O)COC(=O)c1cccc(CN)c1 + [H] | 437
C-H: CS(=O)(=O)[CH]OC(=O)c1cccc(CN)c1 + [H] | 414
C-H: CS(=O)(=O)COC(=O)c1[c]ccc(CN)c1 + [H] | 479
C-H: CS(=O)(=O)COC(=O)c1c[c]cc(CN)c1 + [H] | 473
C-H: CS(=O)(=O)COC(=O)c1cc[c]c(CN)c1 + [H] | 473
C-H: CS(=O)(=O)COC(=O)c1cccc([CH]N)c1 + [H] | 334
N-H: CS(=O)(=O)COC(=O)c1cccc(C[NH])c1 + [H] | 419
C-H: CS(=O)(=O)COC(=O)c1[c]c(CN)ccc1 + [H] | 477

C=Cc1ccnnn1:

C-C: [CH]=C + [c]1ccnnn1 | 472
C-H: [CH]=Cc1ccnnn1 + [H] | 466
C-H: C=[C]c1ccnnn1 + [H] | 446
C-H: C=Cc1[c]cnnn1 + [H] | 463
C-H: C=Cc1c[c]nnn1 + [H] | 449

OCc1cncc(Cl)c1:

C-O: [OH] + [CH2]c1cncc(Cl)c1 | 340
C-C: [CH2]O + Clc1c[c]cnc1 | 416
C-Cl: OCc1c[c]cnc1 + [Cl] | 403
O-H: [O]Cc1cncc(Cl)c1 + [H] | 441
C-H: O[CH]c1cncc(Cl)c1 + [H] | 345
C-H: OCc1[c]ncc(Cl)c1 + [H] | 450
C-H: OCc1cn[c]c(Cl)c1 + [H] | 455
C-H: OCc1[c]c(Cl)cnc1 + [H] | 480

SCSc1ncccn1:

C-S: [SH] + [CH2]Sc1ncccn1 | 284
C-S: [CH2]S + [S]c1ncccn1 | 296
C-S: [S]CS + [c]1ncccn1 | 366
S-H: [S]CSc1ncccn1 + [H] | 366
C-H: S[CH]Sc1ncccn1 + [H] | 383
C-H: SCSc1n[c]ccn1 + [H] | 447
C-H: SCSc1nc[c]cn1 + [H] | 483